Heats of reaction (computed, isolated molecules, 298.15 K, ±3 kJ/mol)

| reaction | type | reaction enthalpy (kJ/mol) |
| --- | --- | --- |
| CC(=O)CC1=CCCC1 + O → CC(=O)CC1(O)CCCC1 | addition of water to the C=C bond | -51 |
| CC(=O)CC1=CCCC1 + Cl → CC(=O)CC1CCCC1Cl | addition of hydrogen chloride to the C=C bond | -61 |
| CC(=O)CC1C=CCC1 + ClCl → CC(=O)CC1C=CCC1Cl + Cl | chlorination of a saturated carbon | -132 |
| CC(=O)CC1C=CCC1 + O → CC(=O)CC1CCCC1O | addition of water to the C=C bond | -44 |
| CC(=O)NC1C=CCC1 + Cl → CC(=O)NC1CCC(Cl)C1 | addition of hydrogen chloride to the C=C bond | -62 |
| CC(=O)NC1C=CCC1 + Cl → CC(=O)NC1CCCC1Cl | addition of hydrogen chloride to the C=C bond | -64 |